Relaxed molecules, calculated positions (Å). Atoms in no particular order

18
C7H8O3
C 2.99 -2.64 -0.88
H -0.31 -0.27 1.26
O 0.93 1.32 0.88
H -2.51 1.30 -1.41
C 1.24 -0.82 -0.01
O -1.72 1.76 1.75
O -3.66 2.00 0.66
H 0.27 1.81 1.39
H 3.30 -3.29 -0.07
H 3.87 -2.15 -1.29
H -3.89 2.34 1.54
C -1.87 1.13 -0.55
C 0.26 0.16 0.44
C -2.36 1.64 0.73
H -0.42 0.15 -1.68
C 2.03 -1.65 -0.41
C -0.71 0.48 -0.69
H 2.55 -3.26 -1.67

Bonds of each atom but hydrogen, with their lengths:
C1: H9 1.08, H10 1.09, C16 1.46, H18 1.10
O3: H8 0.97, C13 1.41
C5: C13 1.46, C16 1.21
O6: C14 1.21
O7: H11 0.97, C14 1.35
C12: H4 1.09, C14 1.46, C17 1.34
C13: H2 1.09, O3 1.41, C5 1.46, C17 1.52
C14: O6 1.21, O7 1.35, C12 1.46
C16: C1 1.46, C5 1.21
C17: C12 1.34, C13 1.52, H15 1.08

Double bonds: O6=C14, C12=C17
Triple bond: C5#C16

SMILES: CC#C[C@@H](O)/C=C\C(=O)O

Atoms in the order of the SMILES: C1, C16, C5, C13, O3, C17, C12, C14, O6, O7

---

23
C7H14OS
H -1.87 -0.36 -3.29
H 1.72 2.13 1.32
O -1.45 -0.63 -1.33
C -1.86 -0.23 -0.04
H 0.19 1.46 1.87
H -2.11 1.09 -2.29
H -3.29 -0.25 -2.22
H -2.90 -0.50 0.15
H 3.16 -0.52 0.63
C 0.46 -1.04 0.63
C -0.97 -0.85 1.00
S -1.57 -1.21 2.47
H 0.50 -1.66 -0.27
C -2.23 0.00 -2.33
H 1.70 0.71 2.38
C 1.19 1.20 1.54
H 0.64 0.78 -0.49
H 3.13 0.92 -0.38
C 1.18 0.29 0.32
H 0.98 -1.56 1.44
H 2.60 -0.63 -1.04
H -1.78 0.87 0.06
C 2.60 0.00 -0.15

Bonds of each atom but hydrogen, with their lengths:
O3: C4 1.41, C14 1.42
C4: O3 1.41, H8 1.09, C11 1.50, H22 1.11
C10: C11 1.49, H13 1.09, C19 1.54, H20 1.09
C11: C4 1.50, C10 1.49, S12 1.63
S12: C11 1.63
C14: H1 1.09, O3 1.42, H6 1.10, H7 1.09
C16: H2 1.09, H5 1.08, H15 1.10, C19 1.52
C19: C10 1.54, C16 1.52, H17 1.09, C23 1.52
C23: H9 1.09, H18 1.09, C19 1.52, H21 1.09

Double bond: C11=S12

SMILES: COCC(=S)CC(C)C

Atoms in the order of the SMILES: C14, O3, C4, C11, S12, C10, C19, C23, C16

---

18
C6H11N
C -0.41 1.06 0.05
C 1.35 0.58 1.93
H 3.00 0.35 0.78
H -0.57 2.08 -0.31
H 0.03 -0.23 -2.36
H 1.04 0.60 2.97
H -1.20 1.02 -2.54
H -1.14 -1.43 1.02
C 0.49 0.86 0.98
C -1.00 0.03 -2.13
H -1.58 -2.14 -0.54
H -2.28 0.24 -0.44
H 3.32 0.58 2.39
N 2.69 0.17 1.72
H 0.09 -1.67 -0.22
H -1.65 -0.69 -2.64
C -1.23 -0.01 -0.62
C -0.95 -1.39 -0.06

Bonds of each atom but hydrogen, with their lengths:
C1: H4 1.09, C9 1.31, C17 1.51
C2: H6 1.09, C9 1.31, N14 1.42
C9: C1 1.31, C2 1.31
C10: H5 1.09, H7 1.09, H16 1.10, C17 1.53
N14: C2 1.42, H3 1.01, H13 1.01
C17: C1 1.51, C10 1.53, H12 1.09, C18 1.52
C18: H8 1.10, H11 1.09, H15 1.09, C17 1.52

Double bonds: C1=C9, C2=C9

SMILES: CC(C)C=C=CN

Atoms in the order of the SMILES: C18, C17, C10, C1, C9, C2, N14